Calculated deprotonation enthalpies (gas phase, 298.15 K, ±2 kJ/mol):

**CCON=Cn1cnnc1N**

| ion formed | atom | deprotonation enthalpy (kJ/mol) |
| --- | --- | --- |
| CCON=Cn1cnnc1[NH-] | N | 1452 |

**CCOc1[nH]c2c(c1CCS(N)(=O)=O)CC(F)(C(=O)OC)CO2**

| ion formed | atom | deprotonation enthalpy (kJ/mol) |
| --- | --- | --- |
| CCOc1[n-]c2c(c1CCS(N)(=O)=O)CC(F)(C(=O)OC)CO2 | N | 1390 |
| CCOc1[nH]c2c(c1CCS([NH-])(=O)=O)CC(F)(C(=O)OC)CO2 | N | 1442 |
| CCOc1[nH]c2c(c1C[CH-]S(N)(=O)=O)CC(F)(C(=O)OC)CO2 | C | 1544 |

**CCOc1[nH]cnc1S(C)(=O)=O**

| ion formed | atom | deprotonation enthalpy (kJ/mol) |
| --- | --- | --- |
| CCOc1[n-]cnc1S(C)(=O)=O | N | 1374 |
| [CH2-]S(=O)(=O)c1nc[nH]c1OCC | C | 1539 |